## Enthalpies of isomers of C4H7F2NO, computed (gas phase, 298.15 K, ±0.008 eV)

isomer: enthalpy above the lowest of these (eV)
- C/N=C(/CO)C(F)F: 0.000
- C/N=C(\CO)C(F)F: 0.042